Conformers of COC(=O)C[C@H](N=O)OC(F)(F)F (calculated, isolated molecules, atoms numbered as in the SMILES, hydrogens last, ±0.1 kcal/mol):

| conformer | shape | relative energy (kcal/mol) |
| --- | --- | --- |
| 1 | C1-O2-C3-O4 0°; O2-C3-C5-C6 -152°; C3-C5-C6-N7 -162°; C5-C6-N7-O8 -120°; C5-C6-O9-C10 -147° | 0.00 |
| 2 | C1-O2-C3-O4 0°; O2-C3-C5-C6 -154°; C3-C5-C6-N7 -173°; C5-C6-N7-O8 75°; C5-C6-O9-C10 -154° | 0.61 |
| 3 | C1-O2-C3-O4 0°; O2-C3-C5-C6 152°; C3-C5-C6-N7 -71°; C5-C6-N7-O8 -126°; C5-C6-O9-C10 -143° | 0.84 |